## Reaction energies (calculated, gas phase, 298.15 K, from a machine-learned potential, ±0.02 eV)

reaction	type	heat of reaction (eV)
NC=NCN + chlorine (ClCl) → NC=NC(N)Cl + hydrogen chloride (Cl)	chlorination of a saturated carbon	-1.559
NC=NCN + hydrogen ([H][H]) → NCNCN	hydrogenation of the C=N bond	-0.492
NCC=NCC(=O)O + hydrogen ([H][H]) → NCCNCC(=O)O	hydrogenation of the C=N bond	-1.024
NCC=NCC(=O)O → CN=CCN + carbon dioxide (O=C=O)	loss of carbon dioxide	-0.354
NCC=NCC(=O)O + chlorine (ClCl) → NCC=NC(Cl)C(=O)O + hydrogen chloride (Cl)	chlorination of a saturated carbon	-1.229
NCC=NCC(=O)O + methane (C) → acetic acid (CC(=O)O) + CN=CCN	exchange of groups with methane	0.040
NCC=NCC(=O)O + methane (C) → CCN=CCN + formic acid (O=CO)	exchange of groups with methane	0.289
NCC=NCC(=O)O + methanol (CO) → COC(=O)CN=CCN + water (O)	esterification with methanol	-0.210
NCC=NCC(=O)O + methylamine (CN) → CNC(=O)CN=CCN + water (O)	condensation of the acid with methylamine	-0.432
NCC=NCC(=O)O + chlorine (ClCl) → NC(Cl)C=NCC(=O)O + hydrogen chloride (Cl)	chlorination of a saturated carbon	-1.461
NCC=NCCl + hydrogen ([H][H]) → NCCNCCl	hydrogenation of the C=N bond	-1.124
NCC=NCCl + water (O) → NCC=NCO + hydrogen chloride (Cl)	exchange of chlorine for hydroxyl	0.099
NCC=NCCl + methane (C) → C=NCCl + ethylamine (CCN)	exchange of groups with methane	0.394
NCC=NCCl + chlorine (ClCl) → NC(Cl)C=NCCl + hydrogen chloride (Cl)	chlorination of a saturated carbon	-1.434
NCC=NCCl + chlorine (ClCl) → NCC=NC(Cl)Cl + hydrogen chloride (Cl)	chlorination of a saturated carbon	-1.177
NCC=NCCl + methane (C) → CC=NCCl + methylamine (CN)	exchange of groups with methane	0.188
NCC=NCO + hydrogen ([H][H]) → NCCNCO	hydrogenation of the C=N bond	-1.096
NCC=NCO → NCC=NC=O + hydrogen ([H][H])	loss of hydrogen from the alcohol	0.537
NCC=NCO + chlorine (ClCl) → NCC=NC(O)Cl + hydrogen chloride (Cl)	chlorination of a saturated carbon	-1.486
NCC=NCO + methane (C) → CC=NCO + methylamine (CN)	exchange of groups with methane	0.187
NCC=NCO + chlorine (ClCl) → NC(Cl)C=NCO + hydrogen chloride (Cl)	chlorination of a saturated carbon	-1.421
NCC=NCO + methane (C) → C=NCO + ethylamine (CCN)	exchange of groups with methane	0.375
NCCN=CCC(=O)O + methane (C) → C=NCCN + propionic acid (CCC(=O)O)	exchange of groups with methane	0.343
NCCN=CCC(=O)O + hydrogen ([H][H]) → NCCNCCC(=O)O	hydrogenation of the C=N bond	-0.866
NCCN=CCC(=O)O + chlorine (ClCl) → NCCN=CC(Cl)C(=O)O + hydrogen chloride (Cl)	chlorination of a saturated carbon	-0.984
NCCN=CCC(=O)O + methane (C) → CCC=NCCN + formic acid (O=CO)	exchange of groups with methane	0.418
NCCN=CCC(=O)O → CC=NCCN + carbon dioxide (O=C=O)	loss of carbon dioxide	-0.302
NCCN=CCC(=O)O + methanol (CO) → COC(=O)CC=NCCN + water (O)	esterification with methanol	-0.149
NCCN=CCC(=O)O + methylamine (CN) → CNC(=O)CC=NCCN + water (O)	condensation of the acid with methylamine	-0.213
NCCN=CCC(=O)O + chlorine (ClCl) → NCC(Cl)N=CCC(=O)O + hydrogen chloride (Cl)	chlorination of a saturated carbon	-1.376
NCCN=CCF + methane (C) → CC=NCCN + fluoromethane (CF)	exchange of groups with methane	0.111
NCCN=CCF + hydrogen ([H][H]) → NCCNCCF	hydrogenation of the C=N bond	-0.973
NCCN=CCF + methane (C) → CCN=CCF + methylamine (CN)	exchange of groups with methane	0.232
NCCN=CCF + chlorine (ClCl) → NC(Cl)CN=CCF + hydrogen chloride (Cl)	chlorination of a saturated carbon	-1.557
NCCN=CCF + chlorine (ClCl) → NCC(Cl)N=CCF + hydrogen chloride (Cl)	chlorination of a saturated carbon	-1.391
NCN=CCC(=O)O + hydrogen ([H][H]) → NCNCCC(=O)O	hydrogenation of the C=N bond	-0.947
NCN=CCC(=O)O + methane (C) → C=NCN + propionic acid (CCC(=O)O)	exchange of groups with methane	0.287
NCN=CCC(=O)O + methanol (CO) → COC(=O)CC=NCN + water (O)	esterification with methanol	-0.217
NCN=CCC(=O)O → CC=NCN + carbon dioxide (O=C=O)	loss of carbon dioxide	-0.359
NCN=CCC(=O)O + methylamine (CN) → CNC(=O)CC=NCN + water (O)	condensation of the acid with methylamine	-0.298
NCN=CCC(=O)O + chlorine (ClCl) → NCN=CC(Cl)C(=O)O + hydrogen chloride (Cl)	chlorination of a saturated carbon	-1.035
NCN=CCC(=O)O + chlorine (ClCl) → NC(Cl)N=CCC(=O)O + hydrogen chloride (Cl)	chlorination of a saturated carbon	-1.442
NCN=CCC(=O)O + methane (C) → acetic acid (CC(=O)O) + CC=NCN	exchange of groups with methane	0.035
O=C(O)C=NCC1CO1 + methylamine (CN) → CNC(=O)C=NCC1CO1 + water (O)	condensation of the acid with methylamine	-0.423
O=C(O)C=NCC1CO1 + methanol (CO) → COC(=O)C=NCC1CO1 + water (O)	esterification with methanol	-0.111
O=C(O)C=NCC1CO1 + water (O) → O=C(O)C=NCC(O)CO	opening of the epoxide with water	-0.997
O=C(O)C=NCC1CO1 + hydrogen ([H][H]) → O=C(O)CNCC1CO1	hydrogenation of the C=N bond	-1.002
O=C(O)C=NCC1CO1 + chlorine (ClCl) → O=C(O)C=NC(Cl)C1CO1 + hydrogen chloride (Cl)	chlorination of a saturated carbon	-1.221
O=C(O)C=NCC1CO1 → C=NCC1CO1 + carbon dioxide (O=C=O)	loss of carbon dioxide	-0.214
O=C(O)C=NCC1CO1 + chlorine (ClCl) → O=C(O)C=NCC1(Cl)CO1 + hydrogen chloride (Cl)	chlorination of a saturated carbon	-1.319
O=C(O)C=NCC1CO1 + methane (C) → CC=NCC1CO1 + formic acid (O=CO)	exchange of groups with methane	0.237
O=C(O)CC=NCBr → CC=NCBr + carbon dioxide (O=C=O)	loss of carbon dioxide	-0.378
O=C(O)CC=NCBr + hydrogen ([H][H]) → O=C(O)CCNCBr	hydrogenation of the C=N bond	-1.266
O=C(O)CC=NCBr + methane (C) → C=NCBr + propionic acid (CCC(=O)O)	exchange of groups with methane	0.298
O=C(O)CC=NCBr + hydrogen chloride (Cl) → O=C(O)CC=NCCl + hydrogen bromide (Br)	exchange of bromine for chlorine	0.092
O=C(O)CC=NCBr + methylamine (CN) → CNC(=O)CC=NCBr + water (O)	condensation of the acid with methylamine	-0.312
O=C(O)CC=NCBr + methane (C) → CCC=NCBr + formic acid (O=CO)	exchange of groups with methane	0.337
O=C(O)CC=NCBr + ammonia (N) → NCN=CCC(=O)O + hydrogen bromide (Br)	exchange of bromine for amino	0.036
O=C(O)CC=NCBr + chlorine (ClCl) → O=C(O)C(Cl)C=NCBr + hydrogen chloride (Cl)	chlorination of a saturated carbon	-1.009
O=C(O)CC=NCCO + methanol (CO) → COC(=O)CC=NCCO + water (O)	esterification with methanol	-0.210
O=C(O)CC=NCCO → CC=NCCO + carbon dioxide (O=C=O)	loss of carbon dioxide	-0.363
O=C(O)CC=NCCO + methane (C) → CCN=CCC(=O)O + methanol (CO)	exchange of groups with methane	0.247
O=C(O)CC=NCCO → O=CCN=CCC(=O)O + hydrogen ([H][H])	loss of hydrogen from the alcohol	0.879
O=C(O)CC=NCCO + chlorine (ClCl) → O=C(O)CC=NCC(O)Cl + hydrogen chloride (Cl)	chlorination of a saturated carbon	-1.475
O=C(O)CC=NCCO + methane (C) → C=NCCO + propionic acid (CCC(=O)O)	exchange of groups with methane	0.289
O=C(O)CC=NCCO → C=CN=CCC(=O)O + water (O)	loss of water	0.273
O=C(O)CC=NCCO + hydrogen ([H][H]) → O=C(O)CCNCCO	hydrogenation of the C=N bond	-0.978
O=[N+]([O-])CN=CCCO → C=CC=NC[N+](=O)[O-] + water (O)	loss of water	0.369
O=[N+]([O-])CN=CCCO → O=CCC=NC[N+](=O)[O-] + hydrogen ([H][H])	loss of hydrogen from the alcohol	0.898
O=[N+]([O-])CN=CCCO + chlorine (ClCl) → O=[N+]([O-])CN=CC(Cl)CO + hydrogen chloride (Cl)	chlorination of a saturated carbon	-1.151
O=[N+]([O-])CN=CCCO + chlorine (ClCl) → O=[N+]([O-])CN=CCC(O)Cl + hydrogen chloride (Cl)	chlorination of a saturated carbon	-1.386
O=[N+]([O-])CN=CCCO + methane (C) → CCC=NC[N+](=O)[O-] + methanol (CO)	exchange of groups with methane	0.331
O=[N+]([O-])CN=CCCO + 3 hydrogen ([H][H]) → NCN=CCCO + 2 water (O)	reduction of the nitro group with hydrogen	-4.697
O=[N+]([O-])CN=CCCO + hydrogen ([H][H]) → O=[N+]([O-])CNCCCO	hydrogenation of the C=N bond	-1.093
O=[N+]([O-])CN=CCCO + methane (C) → CC=NC[N+](=O)[O-] + ethanol (CCO)	exchange of groups with methane	0.202
O=[N+]([O-])CN=CCO + 3 hydrogen ([H][H]) → NCN=CCO + 2 water (O)	reduction of the nitro group with hydrogen	-4.690
O=[N+]([O-])CN=CCO + methane (C) → C=NC[N+](=O)[O-] + ethanol (CCO)	exchange of groups with methane	0.451
O=[N+]([O-])CN=CCO + chlorine (ClCl) → O=[N+]([O-])C(Cl)N=CCO + hydrogen chloride (Cl)	chlorination of a saturated carbon	-1.126
O=[N+]([O-])CN=CCO + chlorine (ClCl) → O=[N+]([O-])CN=CC(O)Cl + hydrogen chloride (Cl)	chlorination of a saturated carbon	-1.318
O=[N+]([O-])CN=CCO + hydrogen ([H][H]) → O=[N+]([O-])CNCCO	hydrogenation of the C=N bond	-1.138
O=[N+]([O-])CN=CCO + methane (C) → CC=NC[N+](=O)[O-] + methanol (CO)	exchange of groups with methane	0.275
O=[N+]([O-])CN=CCO → O=CC=NC[N+](=O)[O-] + hydrogen ([H][H])	loss of hydrogen from the alcohol	0.932